Distorted molecules, calculated positions (nm) and forces (kJ/mol/nm, ±9). Atoms in the order of the SMILES, hydrogens last

CC(=N)CCC(C)=O

Energy above the relaxed shape: 146.6 kJ/mol

atom x y z Fx Fy Fz
C1 0.2484 -0.1000 0.0858 1386 1908 -502
C2 0.1201 -0.0307 0.0809 -4175 -1480 -3321
N3 0.0833 0.0894 0.0927 3616 1813 2413
C4 -0.0001 -0.1174 0.0171 2760 -132 593
C5 -0.1268 -0.0430 -0.0048 -343 -422 -147
C6 -0.1124 0.0544 -0.1167 1044 1553 -974
C7 -0.1992 0.1850 -0.1003 2082 -2583 -7590
O8 -0.0325 0.0351 -0.2094 -1645 414 1404
H9 0.2389 -0.1868 0.1435 97 -1347 739
H10 0.2823 -0.1260 -0.0188 -313 352 1186
H11 0.3170 -0.0275 0.1359 109 -827 -479
H12 0.1742 0.1357 0.1378 -2174 -227 -1093
H13 -0.0087 -0.1953 0.0891 -586 -915 574
H14 0.0389 -0.1673 -0.0743 -373 519 389
H15 -0.2020 -0.1142 -0.0376 -263 -235 -125
H16 -0.1690 0.0026 0.0845 297 165 10
H17 -0.2947 0.1518 -0.0933 -2941 -565 656
H18 -0.1886 0.2398 -0.2050 -207 -791 2275
H19 -0.1636 0.2370 -0.0263 1628 2799 3995

COCC[C@H](O)[C@H]1CO1

Energy above the relaxed shape: 76.8 kJ/mol

atom x y z Fx Fy Fz
C1 -0.3347 0.0278 0.0820 6 1 22
O2 -0.2095 0.0612 0.0272 -19 1 -22
C3 -0.1049 0.0391 0.1195 3 -1 7
C4 0.0263 0.0681 0.0501 -137 1007 -308
C5 0.0547 -0.0294 -0.0623 -608 1773 593
O6 0.0638 -0.1468 0.0084 2492 -4733 -4186
C7 0.1783 0.0104 -0.1391 29 -188 143
C8 0.3110 -0.0354 -0.0994 5 13 45
O9 0.2419 -0.0965 -0.2098 -53 -144 2
H10 -0.4099 0.0483 0.0064 -8 -1 -12
H11 -0.3562 0.0877 0.1711 5 -5 -6
H12 -0.3388 -0.0780 0.1093 0 2 3
H13 -0.1068 -0.0646 0.1545 -21 31 7
H14 -0.1173 0.1048 0.2063 10 7 -6
H15 0.0233 0.1696 0.0100 -37 121 122
H16 0.1077 0.0625 0.1225 11 -33 -43
H17 -0.0299 -0.0295 -0.1318 -12 -77 -67
H18 0.1056 -0.2145 -0.0755 -1620 2256 3686
H19 0.1701 0.1024 -0.1961 -43 -24 21
H20 0.3203 -0.0985 -0.0120 0 11 -3
H21 0.3980 0.0224 -0.1276 -5 -15 1

N#CCC(=O)CC(=O)c1ccc(Cl)cc1

Energy above the relaxed shape: 59.1 kJ/mol

atom x y z Fx Fy Fz
N1 0.2237 -0.1592 0.2427 -1659 1201 5658
C2 0.2537 -0.1817 0.1382 1694 -1227 -5685
C3 0.2934 -0.2030 0.0000 807 -380 -866
C4 0.2719 -0.0807 -0.0916 -800 -426 1532
O5 0.3372 -0.0671 -0.1898 697 152 -1044
C6 0.1622 0.0136 -0.0502 -344 1184 -2530
C7 0.0268 -0.0558 -0.0539 -40 2756 768
O8 0.0197 -0.1699 -0.0847 -654 -2068 -542
C9 -0.0940 0.0310 -0.0196 -118 -2104 -218
C10 -0.2201 -0.0323 -0.0198 247 -1282 -1078
C11 -0.3355 0.0342 0.0077 817 2865 1108
C12 -0.3213 0.1750 0.0478 -1191 -2397 -774
Cl13 -0.4646 0.2614 0.0909 149 8 -25
C14 -0.1992 0.2351 0.0487 -249 1420 768
C15 -0.0872 0.1611 0.0172 2539 1479 169
H16 0.4018 -0.2278 -0.0093 -842 23 266
H17 0.2336 -0.2841 -0.0461 329 347 382
H18 0.1590 0.0980 -0.1300 109 -1178 1406
H19 0.1798 0.0545 0.0461 212 456 851
H20 -0.2258 -0.1372 -0.0544 152 620 393
H21 -0.4310 -0.0115 0.0087 -646 -298 -74
H22 -0.1924 0.3400 0.0823 82 -690 -323
H23 0.0141 0.2104 0.0246 -1291 -461 -144

CC(C)[C@H](O)CC(=O)CO

Energy above the relaxed shape: 76.4 kJ/mol

atom x y z Fx Fy Fz
C1 -0.0530 -0.1983 0.2220 23 20 3
C2 -0.0167 -0.0605 0.1679 -664 566 432
C3 0.1196 -0.0166 0.2204 42 -7 -13
C4 -0.0229 -0.0612 0.0154 -427 677 1729
O5 0.0781 -0.1501 -0.0135 -197 -1076 -6765
C6 -0.0019 0.0770 -0.0453 73 -56 -131
C7 -0.0224 0.0788 -0.1943 31 129 94
O8 -0.0267 -0.0223 -0.2619 67 -168 60
C9 -0.0371 0.2130 -0.2619 -14 -12 -6
O10 -0.0455 0.2005 -0.4007 -5 -17 -21
H11 -0.1509 -0.2301 0.1864 -26 -10 -6
H12 0.0204 -0.2718 0.1895 -19 -3 27
H13 -0.0550 -0.1976 0.3309 -13 14 10
H14 -0.0924 0.0110 0.2017 -7 18 176
H15 0.1436 0.0860 0.1927 -1 9 2
H16 0.1216 -0.0225 0.3292 -26 8 4
H17 0.1976 -0.0817 0.1813 -23 39 48
H18 -0.1225 -0.0966 -0.0139 70 -145 -125
H19 0.0613 -0.1586 -0.1273 1130 21 4487
H20 0.1005 0.1103 -0.0266 -10 7 1
H21 -0.0682 0.1509 0.0005 -7 -24 0
H22 -0.1268 0.2612 -0.2213 6 -6 0
H23 0.0483 0.2754 -0.2337 -5 -9 2
H24 -0.0461 0.1054 -0.4184 -1 27 -7